# Conformers, calculated (gas phase, atoms numbered as in the SMILES, hydrogens last, machine-learned potential, ±0.4 kJ/mol)

## COc1ccc([C@@H](CC(C)C)N=O)cc1

conformer  shape                                                                                         relative energy (kJ/mol)
1          C1-O2-C3-C4 -180°; C5-C6-C7-C8 -59°; C6-C7-C8-C9 -59°; C7-C8-C9-C10 175°; C6-C7-N12-O13 129°  0.0
2          C1-O2-C3-C4 0°; C5-C6-C7-C8 123°; C6-C7-C8-C9 179°; C7-C8-C9-C10 -176°; C6-C7-N12-O13 117°    1.9
3          C1-O2-C3-C4 180°; C5-C6-C7-C8 121°; C6-C7-C8-C9 180°; C7-C8-C9-C10 61°; C6-C7-N12-O13 119°    2.1
4          C1-O2-C3-C4 179°; C5-C6-C7-C8 128°; C6-C7-C8-C9 -60°; C7-C8-C9-C10 -60°; C6-C7-N12-O13 -16°   4.7

## COc1ccc([C@@H](CC(N)=O)N=O)cc1

conformer  shape                                                                                          relative energy (kJ/mol)
1          C1-O2-C3-C4 0°; C5-C6-C7-C8 118°; C6-C7-C8-C9 -171°; C7-C8-C9-N10 -147°; C8-C9-N10-H24 174°    0.0
2          C1-O2-C3-C4 179°; C5-C6-C7-C8 112°; C6-C7-C8-C9 -172°; C7-C8-C9-N10 -149°; C8-C9-N10-H24 173°  0.4
3          C1-O2-C3-C4 179°; C5-C6-C7-C8 103°; C6-C7-C8-C9 -68°; C7-C8-C9-N10 135°; C8-C9-N10-H24 -176°   0.9
4          C1-O2-C3-C4 179°; C5-C6-C7-C8 109°; C6-C7-C8-C9 -62°; C7-C8-C9-N10 108°; C8-C9-N10-H24 -169°   3.8

## COc1ccc([C@@H](CC2CC2)N=O)cc1

conformer  shape                                                                                         relative energy (kJ/mol)
1          C1-O2-C3-C4 180°; C5-C6-C7-C8 120°; C6-C7-C8-C9 -64°; C7-C8-C9-C10 -82°; C6-C7-N12-O13 125°   0.0
2          C1-O2-C3-C4 0°; C5-C6-C7-C8 128°; C6-C7-C8-C9 -176°; C7-C8-C9-C10 153°; C6-C7-N12-O13 115°    1.1
3          C1-O2-C3-C4 180°; C5-C6-C7-C8 -55°; C6-C7-C8-C9 -174°; C7-C8-C9-C10 -85°; C6-C7-N12-O13 115°  1.1
4          C1-O2-C3-C4 0°; C5-C6-C7-C8 -59°; C6-C7-C8-C9 -175°; C7-C8-C9-C10 -156°; C6-C7-N12-O13 116°   1.3
5          C1-O2-C3-C4 179°; C5-C6-C7-C8 116°; C6-C7-C8-C9 -66°; C7-C8-C9-C10 157°; C6-C7-N12-O13 125°   1.3

## COc1ccc([C@@H](CCCl)N=O)cc1

conformer  shape                                                                                           relative energy (kJ/mol)
1          C1-O2-C3-C4 1°; C5-C6-C7-C8 118°; C6-C7-C8-C9 -58°; C7-C8-C9-Cl10 -63°; C6-C7-N11-O12 126°      0.0
2          C1-O2-C3-C4 179°; C5-C6-C7-C8 -56°; C6-C7-C8-C9 -176°; C7-C8-C9-Cl10 66°; C6-C7-N11-O12 111°    3.3
3          C1-O2-C3-C4 -179°; C5-C6-C7-C8 -55°; C6-C7-C8-C9 -61°; C7-C8-C9-Cl10 -179°; C6-C7-N11-O12 122°  3.9
4          C1-O2-C3-C4 -180°; C5-C6-C7-C8 -55°; C6-C7-C8-C9 -176°; C7-C8-C9-Cl10 179°; C6-C7-N11-O12 115°  5.3
5          C1-O2-C3-C4 0°; C5-C6-C7-C8 -59°; C6-C7-C8-C9 -62°; C7-C8-C9-Cl10 -178°; C6-C7-N11-O12 -114°    5.7